**Conformers, computed (gas phase, atoms numbered as in the SMILES, hydrogens last, ±0.4 kJ/mol)**

CC[C@@H]1CC[C@H]1COC:

| conformer | shape | relative energy (kJ/mol) |
| --- | --- | --- |
| 1 | C1-C2-C3-C4 -67°; C5-C6-C7-O8 173°; C6-C7-O8-C9 -179° | 0.0 |
| 2 | C1-C2-C3-C4 -68°; C5-C6-C7-O8 53°; C6-C7-O8-C9 -180° | 0.2 |
| 3 | C1-C2-C3-C4 173°; C5-C6-C7-O8 55°; C6-C7-O8-C9 -179° | 0.6 |
| 4 | C1-C2-C3-C4 -67°; C5-C6-C7-O8 -70°; C6-C7-O8-C9 180° | 1.4 |
| 5 | C1-C2-C3-C4 174°; C5-C6-C7-O8 170°; C6-C7-O8-C9 -177° | 3.8 |

CC[C@@H]1CC[C@@H]1P(C)C:

| conformer | shape | relative energy (kJ/mol) |
| --- | --- | --- |
| 1 | C1-C2-C3-C4 -64°; C5-C6-P7-C8 177° | 0.0 |
| 2 | C1-C2-C3-C4 -172°; C5-C6-P7-C8 176° | 2.5 |
| 3 | C1-C2-C3-C4 -67°; C5-C6-P7-C8 67° | 5.4 |
| 4 | C1-C2-C3-C4 43°; C5-C6-P7-C8 75° | 10.1 |
| 5 | C1-C2-C3-C4 -75°; C5-C6-P7-C8 -167° | 14.7 |